## Deprotonation enthalpy by substituent, computed (isolated molecules, 298.15 K, machine-learned potential, ±0.5 kcal/mol)

| substituent | molecule | product | deprotonation enthalpy (kcal/mol) |
| --- | --- | --- | --- |
| cyano | CC(=O)NCNC(=O)C(N)C#N | CC(=O)NCNC(=O)C([NH-])C#N | 359.0 |
| acetamido | CC(=O)NCNC(=O)C(N)NC(C)=O | CC(=O)NCNC(=O)C([NH-])NC(C)=O | 363.1 |
| methoxy | COC(N)C(=O)NCNC(C)=O | COC([NH-])C(=O)NCNC(C)=O | 365.6 |
| carbamoyl | CC(=O)NCNC(=O)C(N)C(N)=O | CC(=O)NCNC(=O)C([NH-])C(N)=O | 367.9 |
| hydroxy | CC(=O)NCNC(=O)C(N)O | CC(=O)NCNC(=O)C([NH-])O | 368.6 |
| methoxycarbonyl | COC(=O)C(N)C(=O)NCNC(C)=O | COC(=O)C([NH-])C(=O)NCNC(C)=O | 369.7 |
| dimethylamino | CC(=O)NCNC(=O)C(N)N(C)C | CC(=O)NCNC(=O)C([NH-])N(C)C | 372.6 |
| benzyl | CC(=O)NCNC(=O)C(N)Cc1ccccc1 | CC(=O)NCNC(=O)C([NH-])Cc1ccccc1 | 373.7 |